**Bond strengths, computed (isolated molecules, 298.15 K, machine-learned potential, ±2 kJ/mol)**

**COC1CCCC(O)N1**

bond,radicals formed,bond dissociation enthalpy (kJ/mol)
C-O,[CH3] + [O]C1CCCC(O)N1,349.7
C-O,C[O] + OC1CCC[CH]N1,357.3
C-H,CO[C]1CCCC(O)N1 + [H],397.1
C-H,[CH2]OC1CCCC(O)N1 + [H],400.4
C-H,COC1CCC[C](O)N1 + [H],401.0
C-O,COC1CCC[CH]N1 + [OH],404.8
N-H,COC1CCCC(O)[N]1 + [H],407.0
C-H,COC1C[CH]CC(O)N1 + [H],416.1
C-H,COC1[CH]CCC(O)N1 + [H],420.0
C-H,COC1CC[CH]C(O)N1 + [H],420.9
O-H,COC1CCCC([O])N1 + [H],450.1

**COC1CCCCN1**

bond,radicals formed,bond dissociation enthalpy (kJ/mol)
C-O,[CH3] + [O]C1CCCCN1,346.1
C-O,C[O] + [CH]1CCCCN1,348.8
C-H,COC1CCC[CH]N1 + [H],390.1
C-H,CO[C]1CCCCN1 + [H],393.0
N-H,COC1CCCC[N]1 + [H],395.8
C-H,[CH2]OC1CCCCN1 + [H],397.6
C-H,COC1C[CH]CCN1 + [H],412.5
C-H,COC1CC[CH]CN1 + [H],416.6
C-H,COC1[CH]CCCN1 + [H],421.3

**CSC1CCCC(C)N1**

bond,radicals formed,bond dissociation enthalpy (kJ/mol)
C-S,C[S] + CC1CCC[CH]N1,281.9
C-S,[CH3] + CC1CCCC([S])N1,307.3
C-C,CSC1CCC[CH]N1 + [CH3],352.1
C-H,CS[C]1CCCC(C)N1 + [H],370.0
C-H,CSC1CCC[C](C)N1 + [H],383.2
C-H,[CH2]SC1CCCC(C)N1 + [H],388.9
N-H,CSC1CCCC(C)[N]1 + [H],404.0
C-H,CSC1C[CH]CC(C)N1 + [H],414.4
C-H,CSC1[CH]CCC(C)N1 + [H],414.6
C-H,CSC1CC[CH]C(C)N1 + [H],420.4
C-H,[CH2]C1CCCC(SC)N1 + [H],427.3

**CSC1CCCC(F)N1**

bond,radicals formed,bond dissociation enthalpy (kJ/mol)
C-S,C[S] + FC1CCC[CH]N1,281.0
C-S,[CH3] + FC1CCCC([S])N1,306.5
C-H,CS[C]1CCCC(F)N1 + [H],371.6
C-H,[CH2]SC1CCCC(F)N1 + [H],392.1
C-H,CSC1CCC[C](F)N1 + [H],403.8
N-H,CSC1CCCC(F)[N]1 + [H],412.3
C-H,CSC1[CH]CCC(F)N1 + [H],413.7
C-H,CSC1C[CH]CC(F)N1 + [H],417.3
C-H,CSC1CC[CH]C(F)N1 + [H],422.0
C-F,CSC1CCC[CH]N1 + [F],474.2